**Calculated reaction enthalpies from bond strengths (gas phase, 298.15 K, bond dissociation enthalpies in kJ/mol, ±2 kJ/mol)**

CC(=O)CC#CCC=O + Br → O=CBr + CC#CCC(C)=O
Broken: C-C in CC(=O)CC#CCC=O 296, Br-H in Br 365
Formed: C-Br in O=CBr 283, C-H in CC#CCC(C)=O 381
ΔH = 661 - 664 = -3 kJ/mol

CC(=O)CC#CCCl + C → CCCl + C#CCC(C)=O
Broken: C-C in CC(=O)CC#CCCl 505, C-H in C 438
Formed: C-C in CCCl 373, C-H in C#CCC(C)=O 559
ΔH = 943 - 932 = 11 kJ/mol

CC(=O)CC#CCO + C → CCC#CCO + CC=O
Broken: C-C in CC(=O)CC#CCO 299, C-H in C 438
Formed: C-C in CCC#CCO 329, C-H in CC=O 373
ΔH = 737 - 702 = 35 kJ/mol